## Computed enthalpies of isomers (gas phase, 298.15 K)

### C10H21BN2O2S (±1.1 kJ/mol)

isomer: ΔH relative to the lowest isomer listed (kJ/mol)
- CN(C)[C@@H]1NC[C@@H]2CCSCC[C@]21B(O)O: 0.0
- CN(C)[C@@H]1NC[C@H]2CCSCC[C@]21B(O)O: 5.5
- CN(C)[C@@H]1NC[C@H]2CCSCC[C@@]21B(O)O: 17.0
- CN(C)[C@@H]1NC[C@@H]2CCSCC[C@@]21B(O)O: 32.4

### C8H10ClNS (±2 kJ/mol)

- Nc1ccc(CSCCl)cc1: 0.0
- CSc1cccc(NCCl)c1: 16.2
- CN(/C=C/c1cccs1)CCl: 88.9
- C[C@@H]1[C@@H]2[C@H]1[C@@H](Cl)CS[C@@H]2C#N: 109.5

### C17H22N4 (±4 kJ/mol)

- C(=N/c1cccc2c[nH]cc12)/[C@@H]1CCC[C@H]2NCNC[C@@H]12: 0.0
- c1cc(CN[C@@]23CCCC[C@@H]2CCC3)c2cnnnc2c1: 80.1

### C8H9F3O4 (±1 kJ/mol)

- C=C(CO/C=C\OC(C)=O)OC(F)(F)F: 0.0
- C=C(CO/C=C/OC(C)=O)OC(F)(F)F: 1.5

### C5H11N (±0.7 kJ/mol)

- C/C=N/CCC: 0.0
- C/C=N\CCC: 15.3

### C6H7NO2S (±0.8 kJ/mol)

- CS[C@@H]1C[C@@H](C#N)C(=O)O1: 0.0
- CS[C@@H]1C[C@H](C#N)C(=O)O1: 5.0